**Bonds broken and formed (computed, gas phase, 298.15 K, bond dissociation enthalpies in kJ/mol, from a machine-learned potential, ±2 kJ/mol)**

COC1CCCC(Cl)O1 + Cl (hydrogen chloride) -> CCl (chloromethane) + OC1CCCC(Cl)O1
Broken: C-O in COC1CCCC(Cl)O1 351, Cl-H in Cl (hydrogen chloride) 431
Formed: C-Cl in CCl (chloromethane) 350, O-H in OC1CCCC(Cl)O1 442
ΔH = 782 - 792 = -10 kJ/mol